# Conformers, calculated (isolated molecules, atoms numbered as in the SMILES, hydrogens last, from a machine-learned potential, ±0.4 kJ/mol)

## FC(F)(F)COCCl

conformer,shape,relative energy (kJ/mol)
1,F1-C2-C5-O6 -178°; C2-C5-O6-C7 -93°; C5-O6-C7-Cl8 -71°,0.00
2,F1-C2-C5-O6 60°; C2-C5-O6-C7 170°; C5-O6-C7-Cl8 68°,0.89
3,F1-C2-C5-O6 -168°; C2-C5-O6-C7 -80°; C5-O6-C7-Cl8 98°,13.70
4,F1-C2-C5-O6 -61°; C2-C5-O6-C7 -180°; C5-O6-C7-Cl8 -180°,19.41

## FC(F)(F)COCOC(F)(F)F

conformer,shape,relative energy (kJ/mol)
1,F1-C2-C5-O6 179°; C2-C5-O6-C7 96°; C5-O6-C7-O8 67°; O6-C7-O8-C9 71°; C7-O8-C9-F10 49°,0.00
2,F1-C2-C5-O6 -62°; C2-C5-O6-C7 -178°; C5-O6-C7-O8 -66°; O6-C7-O8-C9 -84°; C7-O8-C9-F10 -179°,2.36
3,F1-C2-C5-O6 61°; C2-C5-O6-C7 -93°; C5-O6-C7-O8 -107°; O6-C7-O8-C9 87°; C7-O8-C9-F10 57°,6.45
4,F1-C2-C5-O6 -60°; C2-C5-O6-C7 -171°; C5-O6-C7-O8 -67°; O6-C7-O8-C9 -178°; C7-O8-C9-F10 -60°,7.36
5,F1-C2-C5-O6 -75°; C2-C5-O6-C7 77°; C5-O6-C7-O8 -88°; O6-C7-O8-C9 -87°; C7-O8-C9-F10 56°,9.30

## FC(F)(F)OCOCBr

conformer,shape,relative energy (kJ/mol)
1,F1-C2-O5-C6 59°; C2-O5-C6-O7 -86°; O5-C6-O7-C8 -63°; C6-O7-C8-Br9 -70°,0.00
2,F1-C2-O5-C6 59°; C2-O5-C6-O7 129°; O5-C6-O7-C8 -70°; C6-O7-C8-Br9 -71°,3.22
3,F1-C2-O5-C6 -62°; C2-O5-C6-O7 -84°; O5-C6-O7-C8 -76°; C6-O7-C8-Br9 86°,11.66
4,F1-C2-O5-C6 -175°; C2-O5-C6-O7 92°; O5-C6-O7-C8 -155°; C6-O7-C8-Br9 -68°,12.74
5,F1-C2-O5-C6 54°; C2-O5-C6-O7 -95°; O5-C6-O7-C8 -169°; C6-O7-C8-Br9 -71°,13.62

## FC(F)(F)OCOCC1CC1

conformer,shape,relative energy (kJ/mol)
1,F1-C2-O5-C6 164°; C2-O5-C6-O7 65°; O5-C6-O7-C8 67°; C6-O7-C8-C9 177°; O7-C8-C9-C10 149°,0.00
2,F1-C2-O5-C6 77°; C2-O5-C6-O7 -67°; O5-C6-O7-C8 -63°; C6-O7-C8-C9 -59°; O7-C8-C9-C10 161°,0.72
3,F1-C2-O5-C6 68°; C2-O5-C6-O7 -76°; O5-C6-O7-C8 -67°; C6-O7-C8-C9 178°; O7-C8-C9-C10 151°,2.22
4,F1-C2-O5-C6 61°; C2-O5-C6-O7 -81°; O5-C6-O7-C8 -71°; C6-O7-C8-C9 84°; O7-C8-C9-C10 143°,4.12
5,F1-C2-O5-C6 173°; C2-O5-C6-O7 77°; O5-C6-O7-C8 69°; C6-O7-C8-C9 -177°; O7-C8-C9-C10 39°,4.15

## FC(F)(F)OCOCC1CCC1

conformer,shape,relative energy (kJ/mol)
1,F1-C2-O5-C6 -172°; C2-O5-C6-O7 -75°; O5-C6-O7-C8 -68°; C6-O7-C8-C9 178°; O7-C8-C9-C10 67°,0.00
2,F1-C2-O5-C6 -53°; C2-O5-C6-O7 -76°; O5-C6-O7-C8 -68°; C6-O7-C8-C9 178°; O7-C8-C9-C10 -170°,0.36
3,F1-C2-O5-C6 -76°; C2-O5-C6-O7 67°; O5-C6-O7-C8 67°; C6-O7-C8-C9 173°; O7-C8-C9-C10 -169°,1.10
4,F1-C2-O5-C6 -60°; C2-O5-C6-O7 -131°; O5-C6-O7-C8 73°; C6-O7-C8-C9 176°; O7-C8-C9-C10 -173°,2.56
5,F1-C2-O5-C6 -180°; C2-O5-C6-O7 -178°; O5-C6-O7-C8 -71°; C6-O7-C8-C9 -172°; O7-C8-C9-C10 54°,4.30

## FC(F)(F)OCOCCCl

conformer,shape,relative energy (kJ/mol)
1,F1-C2-O5-C6 76°; C2-O5-C6-O7 -69°; O5-C6-O7-C8 -64°; C6-O7-C8-C9 -163°; O7-C8-C9-Cl10 69°,0.00
2,F1-C2-O5-C6 -63°; C2-O5-C6-O7 83°; O5-C6-O7-C8 71°; C6-O7-C8-C9 -93°; O7-C8-C9-Cl10 -175°,1.48
3,F1-C2-O5-C6 -61°; C2-O5-C6-O7 127°; O5-C6-O7-C8 -72°; C6-O7-C8-C9 -167°; O7-C8-C9-Cl10 69°,3.41
4,F1-C2-O5-C6 61°; C2-O5-C6-O7 85°; O5-C6-O7-C8 69°; C6-O7-C8-C9 -176°; O7-C8-C9-Cl10 71°,3.83
5,F1-C2-O5-C6 53°; C2-O5-C6-O7 76°; O5-C6-O7-C8 70°; C6-O7-C8-C9 92°; O7-C8-C9-Cl10 -179°,5.02